**Bonds broken and formed, calculated (isolated molecules, 298.15 K, bond dissociation enthalpies in kcal/mol, machine-learned potential, ±0.5 kcal/mol)**

CC(=O)NC(N)C(=O)NCN + Br (hydrogen bromide) → NBr + CC(=O)NCC(=O)NCN
Broken: N-C in CC(=O)NC(N)C(=O)NCN 78.8, Br-H in Br (hydrogen bromide) 87.2
Formed: N-Br in NBr 52.1, C-H in CC(=O)NCC(=O)NCN 86.3
ΔH = 166.0 - 138.4 = 27.6 kcal/mol